A molecule relaxed and distorted, calculated positions (Å). Atoms in the order of the SMILES, hydrogens last

**CS(=O)(=O)[C@H]1C[C@@H]1c1ccc([N+](=O)[O-])cc1**

Relaxed:
atom x y z
C1 0.76 0.92 -3.47
S2 1.08 -0.79 -3.19
O3 0.41 -1.54 -4.20
O4 2.48 -0.96 -2.97
C5 0.27 -1.10 -1.66
C6 0.88 -2.14 -0.77
C7 0.97 -0.69 -0.38
C8 0.18 -0.14 0.74
C9 0.72 0.90 1.51
C10 0.01 1.45 2.56
C11 -1.25 0.96 2.84
N12 -2.01 1.53 3.96
O13 -1.48 2.43 4.60
O14 -3.12 1.08 4.18
C15 -1.82 -0.07 2.11
C16 -1.10 -0.61 1.05
H17 1.23 1.16 -4.42
H18 1.21 1.51 -2.67
H19 -0.31 1.08 -3.53
H20 -0.81 -1.01 -1.71
H21 1.79 -2.61 -1.12
H22 0.19 -2.77 -0.22
H23 1.95 -0.25 -0.52
H24 1.71 1.27 1.28
H25 0.42 2.25 3.17
H26 -2.80 -0.43 2.36
H27 -1.54 -1.42 0.48

0.49 eV higher:
atom x y z
C1 0.76 0.91 -3.47
S2 1.08 -0.79 -3.18
O3 0.41 -1.55 -4.19
O4 2.48 -0.97 -2.93
C5 0.29 -1.10 -1.65
C6 0.88 -2.16 -0.75
C7 0.98 -0.70 -0.40
C8 0.19 -0.11 0.72
C9 0.69 0.93 1.51
C10 0.00 1.47 2.58
C11 -1.24 0.97 2.82
N12 -2.03 1.58 3.96
O13 -1.49 2.39 4.56
O14 -3.12 1.08 4.18
C15 -1.81 -0.07 2.11
C16 -1.13 -0.58 1.07
H17 1.20 1.19 -4.41
H18 1.21 1.52 -2.66
H19 -0.31 1.06 -3.53
H20 -0.82 -0.99 -1.70
H21 1.79 -2.61 -1.11
H22 0.19 -2.78 -0.25
H23 1.94 -0.24 -0.57
H24 1.68 1.31 1.28
H25 0.41 2.25 3.19
H26 -2.81 -0.43 2.35
H27 -1.52 -1.41 0.48